**Reaction energies (computed, gas phase, 298.15 K, machine-learned potential, ±0.6 kcal/mol)**

reaction,type,ΔH (kcal/mol),ΔG (kcal/mol)
CC(O)(Cl)CC[N+](=O)[O-] + hydrogen chloride (Cl) = CC(O)CC[N+](=O)[O-] + chlorine (ClCl),reverse of the chlorination of a saturated carbon,33.7,32.8
2-propanol (CC(C)O) + CC[N+](=O)[O-] = CC(O)CC[N+](=O)[O-] + methane (C),reverse of the exchange of groups with methane,-3.7,-1.4